Isomers, calculated (isolated molecules, 298.15 K, machine-learned potential, ±0.014 eV)

C15H31N3O2S2

isomer,enthalpy above the lowest of these (eV)
C[C@H](C[C@H](CN)CO)[C@H]1CCC[C@H]2NCCS[C@@H](NO)[C@H]2S1,0.000
C[C@H](C[C@H](CN)CO)[C@@H]1CCC[C@@H]2NCCS[C@@H](NO)[C@H]2S1,0.034
C[C@H](C[C@H](CN)CO)[C@@H]1CCC[C@H]2NCCS[C@@H](NO)[C@@H]2S1,0.076
C[C@H](C[C@H](CN)CO)[C@@H]1CCC[C@H]2NCCS[C@H](NO)[C@@H]2S1,0.166

C11H21B2N3O5

isomer,enthalpy above the lowest of these (eV)
C[C@H]1C[C@]2(C#N)C[C@H](B(O)O)CN(CO)[C@H]2[C@H](B(O)O)N1,0.000
C[C@H]1C[C@]2(C#N)C[C@H](B(O)O)CN(CO)[C@@H]2[C@@H](B(O)O)N1,0.033
C[C@H]1C[C@]2(C#N)C[C@@H](B(O)O)CN(CO)[C@H]2[C@H](B(O)O)N1,0.137
C[C@H]1C[C@]2(C#N)C[C@H](B(O)O)CN(CO)[C@H]2[C@@H](B(O)O)N1,0.157

C9H9BrO

isomer,enthalpy above the lowest of these (eV)
Br[C@H]1C[C@@H]1Oc1ccccc1,0.000
Br[C@H]1C[C@H]1Oc1ccccc1,0.092

C6H15N3

isomer,enthalpy above the lowest of these (eV)
NC[C@H]1CCCN[C@@H]1N,0.000
NC[C@H]1CCNC[C@@H]1N,0.175
CN(C)C1NCCCN1,0.640
NCC1CCN(N)CC1,0.958
CN(C)C/C=N/CCN,1.151